Conformers of CS(=O)(=O)CC(=O)C(=O)O, computed (isolated molecules, atoms numbered as in the SMILES, hydrogens last, from a machine-learned potential, ±0.004 eV)

| conformer | shape | ΔE (eV) |
| --- | --- | --- |
| 1 | C1-S2-C5-C6 -105°; S2-C5-C6-O7 -107°; C5-C6-C8-O9 7°; C6-C8-O10-H16 0°; hydrogen bond O10-H···O7 2.06 Å | 0.000 |
| 2 | C1-S2-C5-C6 -72°; S2-C5-C6-O7 90°; C5-C6-C8-O9 -24°; C6-C8-O10-H16 180° | 0.072 |
| 3 | C1-S2-C5-C6 -109°; S2-C5-C6-O7 -116°; C5-C6-C8-O9 18°; C6-C8-O10-H16 -180° | 0.105 |
| 4 | C1-S2-C5-C6 -70°; S2-C5-C6-O7 95°; C5-C6-C8-O9 157°; C6-C8-O10-H16 179° | 0.137 |